## Electron affinities of radicals, calculated (gas phase, 298.15 K, machine-learned potential, ±2 kJ/mol)

radical: anion | electron affinity (kJ/mol)
[C]#CCPCOC(F)(F)F: [C-]#CCPCOC(F)(F)F | 322.6